Distorted molecules: calculated positions (Å), displacements from the relaxed shape (Å), forces (kJ/mol/Å, ±0.9) and work on the way back, half of force times distance (kJ/mol); atoms in the order of the SMILES, hydrogens last

## COC(=O)CC(=O)C[C@@H](O)SC

atom,x (Å),y (Å),z (Å),dx (Å),dy (Å),dz (Å),Fx (kJ/mol/Å),Fy (kJ/mol/Å),Fz (kJ/mol/Å),work (kJ/mol)
C1,3.501,-0.015,2.282,0.017,0.013,-0.026,-150.7,-56.9,206.8,4.3
O2,2.426,-0.602,1.535,0.012,-0.022,0.002,-31.2,21.4,-22.1,0.4
C3,1.307,-0.852,2.216,-0.001,-0.002,-0.017,97.1,64.4,425.7,3.7
O4,1.193,-0.715,3.461,-0.013,0.003,0.038,44.3,-21.1,-323.0,6.5
C5,0.214,-1.322,1.396,0.016,-0.003,0.065,-91.9,-11.2,-394.1,13.5
C6,-0.594,-0.147,0.762,-0.006,0.001,-0.019,78.8,133.9,117.3,1.3
O7,-0.240,1.016,0.969,0.007,0.017,-0.007,-39.8,-143.5,-42.5,1.2
C8,-1.855,-0.462,-0.024,-0.022,0.023,-0.010,208.0,-188.1,-78.0,4.1
C9,-1.967,0.319,-1.304,-0.013,-0.035,-0.019,64.5,159.8,81.7,4.0
O10,-2.052,1.726,-1.009,-0.020,0.002,0.012,18.1,-50.8,-26.8,0.4
S11,-0.538,-0.109,-2.355,0.017,-0.010,0.012,-52.6,25.3,-25.5,0.7
C12,-0.947,0.962,-3.763,0.006,0.000,0.002,8.2,-49.7,-34.6,0.0
H13,3.192,0.932,2.740,0.021,0.019,-0.012,-4.3,-25.0,-20.9,0.2
H14,3.762,-0.714,3.095,-0.013,0.005,-0.001,6.1,38.6,-32.6,-0.1
H15,4.292,0.129,1.631,-0.006,0.002,0.021,128.1,15.2,-126.7,1.7
H16,0.568,-1.881,0.449,-0.021,0.000,-0.033,-25.3,61.4,144.7,2.1
H17,-0.475,-1.958,1.897,0.002,0.005,0.003,-37.0,-47.5,63.9,0.1
H18,-2.662,-0.307,0.602,0.029,-0.044,-0.024,-171.2,68.9,124.1,5.5
H19,-1.866,-1.549,-0.230,-0.010,-0.003,0.030,5.7,40.1,-10.3,0.2
H20,-2.896,0.092,-1.784,-0.025,0.001,0.026,-37.5,-19.7,-51.3,0.2
H21,-1.338,1.966,-0.385,-0.002,0.043,-0.007,-30.7,-45.8,-31.8,0.8
H22,-0.107,0.879,-4.458,0.014,-0.021,0.003,-7.5,15.0,17.7,0.2
H23,-1.071,1.982,-3.424,-0.003,-0.004,0.000,1.0,7.2,1.8,0.0
H24,-1.840,0.614,-4.302,0.021,-0.011,-0.041,19.5,8.1,36.5,0.6

Sum of the work: 51.7 kJ/mol. Energy above the relaxed shape: 52.1 kJ/mol

## COC[C@@H]1CC[C@H]1Oc1ccccc1

atom,x (Å),y (Å),z (Å),dx (Å),dy (Å),dz (Å),Fx (kJ/mol/Å),Fy (kJ/mol/Å),Fz (kJ/mol/Å),work (kJ/mol)
C1,-2.319,-2.466,-0.225,0.000,0.000,0.000,3.0,-1.6,-2.9,0.0
O2,-1.356,-1.677,-0.884,0.000,0.000,0.000,-1.8,-2.4,0.6,0.0
C3,-1.742,-0.318,-0.928,0.000,0.000,0.000,-1.2,0.8,1.2,0.0
C4,-0.664,0.474,-1.620,0.000,0.000,0.000,1.9,1.0,-0.8,0.0
C5,-0.282,0.137,-3.080,0.000,0.000,0.000,-0.9,1.5,0.6,0.0
C6,1.176,0.515,-2.731,0.000,0.000,0.000,0.7,0.9,0.2,0.0
C7,0.824,0.257,-1.266,0.000,0.000,0.000,-0.8,-0.1,-0.6,0.0
O8,1.443,1.143,-0.360,0.000,0.000,0.000,-1.3,-3.2,-0.1,0.0
C9,1.286,0.908,0.974,0.000,0.000,0.000,-4.4,-7.6,27.0,0.0
C10,0.598,-0.179,1.506,0.000,0.000,0.000,-55.1,-84.7,131.0,0.0
C11,0.466,-0.383,2.926,-0.043,-0.068,0.033,336.3,530.9,-255.6,29.5
C12,1.091,0.613,3.742,0.000,0.000,0.000,-88.3,-139.2,-18.1,0.0
C13,1.778,1.696,3.196,0.000,0.000,0.000,-14.0,-22.3,-16.3,0.0
C14,1.876,1.846,1.822,0.000,0.000,0.000,0.7,1.4,1.9,0.0
H15,-2.452,-2.139,0.811,0.000,0.000,0.000,-1.0,1.0,2.3,0.0
H16,-3.286,-2.416,-0.733,0.000,0.000,0.000,-0.4,0.2,-0.1,0.0
H17,-1.962,-3.492,-0.234,0.000,0.000,0.000,-0.7,1.7,-0.1,0.0
H18,-1.903,0.055,0.091,0.000,0.000,0.000,0.5,-0.4,-0.7,0.0
H19,-2.690,-0.220,-1.473,0.000,0.000,0.000,-0.2,0.1,-0.5,0.0
H20,-0.882,1.541,-1.533,0.000,0.000,0.000,0.4,-1.7,0.2,0.0
H21,-0.386,-0.929,-3.266,0.000,0.000,0.000,0.0,-1.9,-0.6,0.0
H22,-0.775,0.699,-3.868,0.000,0.000,0.000,0.0,0.0,-0.3,0.0
H23,1.987,-0.061,-3.166,0.000,0.000,0.000,-0.7,0.3,0.3,0.0
H24,1.351,1.579,-2.883,0.000,0.000,0.000,0.0,-0.1,-0.1,0.0
H25,1.015,-0.781,-0.993,0.000,0.000,0.000,0.0,0.4,0.0,0.0
H26,0.134,-0.916,0.867,0.000,0.000,0.000,4.0,5.1,-15.5,0.0
H27,-0.028,-1.161,3.301,0.000,0.000,0.000,-180.7,-285.9,138.1,0.0
H28,1.013,0.500,4.813,0.000,0.000,0.000,7.6,11.5,7.5,0.0
H29,2.240,2.428,3.845,0.000,0.000,0.000,-3.3,-5.0,1.4,0.0
H30,2.405,2.680,1.383,0.000,0.000,0.000,-0.1,-0.5,0.1,0.0

Sum of the work: 29.5 kJ/mol. Energy above the relaxed shape: 28.3 kJ/mol